# Isomers, computed (isolated molecules, 298.15 K)

## C8H7N3O2 (±2 kJ/mol)

| isomer | relative enthalpy (kJ/mol) |
| --- | --- |
| N#Cc1cccc(NC[N+](=O)[O-])c1 | 134.1 |
| [N-]=[N+]=NC(=O)c1cccc(CO)c1 | 0.0 |

## C10H16O (±0.9 kJ/mol)

| isomer | relative enthalpy (kJ/mol) |
| --- | --- |
| O[C@H]1C=CCC[C@@H]1C1CCC1 | 0.9 |
| O[C@H]1C=CCC[C@H]1C1CCC1 | 0.0 |

## C8H13NO2 (±0.9 kJ/mol)

| isomer | relative enthalpy (kJ/mol) |
| --- | --- |
| CC(=O)[C@H]1CC[C@@H](CN)C1=O | 0.4 |
| CC(=O)[C@H]1CC[C@H](CN)C1=O | 0.0 |

## C11H14FN (±1 kJ/mol)

| isomer | relative enthalpy (kJ/mol) |
| --- | --- |
| CN(C)c1cccc(/C=C\CF)c1 | 5.8 |
| CN(C)c1cccc(/C=C/CF)c1 | 0.0 |

## C14H20 (±1 kJ/mol)

| isomer | relative enthalpy (kJ/mol) |
| --- | --- |
| C/C(=C/Cc1ccccc1)C(C)(C)C | 16.0 |
| C/C(=C\Cc1ccccc1)C(C)(C)C | 0.0 |

## C8H7F3O (±0.9 kJ/mol)

| isomer | relative enthalpy (kJ/mol) |
| --- | --- |
| C#CCC(=C)/C=C\OC(F)(F)F | 4.1 |
| C#CCC(=C)/C=C/OC(F)(F)F | 0.0 |